**Calculated reaction thermochemistry (isolated molecules, 298.15 K, ±0.4 to 1 kcal/mol)**

reaction: reaction enthalpy (kcal/mol)
Oc1cscn1 + chlorine, ClCl -> Oc1csc(Cl)n1 + hydrogen chloride, Cl: -26.3
Oc1cscn1 + chlorine, ClCl -> Oc1ncsc1Cl + hydrogen chloride, Cl: -23.1
Oc1cscn1 + nitric acid, O[N+](=O)[O-] -> O=[N+]([O-])c1scnc1O + water, O: -27.6
Oc1cscn1 + nitric acid, O[N+](=O)[O-] -> O=[N+]([O-])c1nc(O)cs1 + water, O: -23.4
CCCN=[N+]=[N-] + acetylene, C#C -> CCCn1ccnn1: -66.6
CCCN=[N+]=[N-] + methane, C -> propane, CCC + methyl azide, CN=[N+]=[N-]: 4.9
CCCN=[N+]=[N-] + chlorine, ClCl -> CCC(Cl)N=[N+]=[N-] + hydrogen chloride, Cl: -31.1
CCCN=[N+]=[N-] + hydrogen, [H][H] -> CCCN + nitrogen, N#N: -75.6
O=Cc1cccc(C=CCC(=O)O)c1 + hydrogen bromide, Br -> O=Cc1cccc(CC(Br)CC(=O)O)c1: -15.5
O=Cc1cccc(C=CCC(=O)O)c1 + hydrogen chloride, Cl -> O=Cc1cccc(CC(Cl)CC(=O)O)c1: -13.7
O=Cc1cccc(C=CCC(=O)O)c1 + nitric acid, O[N+](=O)[O-] -> O=Cc1cc(C=CCC(=O)O)cc([N+](=O)[O-])c1 + water, O: -28.9
O=Cc1cccc(C=CCC(=O)O)c1 + methanol, CO -> COC(=O)CC=Cc1cccc(C=O)c1 + water, O: -5.0
CCc1ccc(C(C)=O)cc1 + methane, C -> ethane, CC + CC(=O)c1ccc(C)cc1: 2.6
CCc1ccc(C(C)=O)cc1 + chlorine, ClCl -> CCc1ccc(C(C)=O)cc1Cl + hydrogen chloride, Cl: -29.6
CCc1ccc(C(C)=O)cc1 + methylamine, CN -> CCc1ccc(C(C)=NC)cc1 + water, O: 0.7
CCc1ccc(C(C)=O)cc1 + methanol, CO -> CCc1ccc(C(C)(O)OC)cc1: -6.7
C#Cc1ccc2ccc(C#C)nc2c1 + chlorine, ClCl -> C#Cc1ccc2cc(Cl)c(C#C)cc2n1 + hydrogen chloride, Cl: -27.7
C#Cc1ccc2ccc(C#C)nc2c1 + methane, C -> acetylene, C#C + C#Cc1ccc2ccc(C)nc2c1: 4.3
C#Cc1ccc2ccc(C#C)nc2c1 + chlorine, ClCl -> C#Cc1ccc2c(Cl)cc(C#C)nc2c1 + hydrogen chloride, Cl: -28.9
C#Cc1ccc2ccc(C#C)nc2c1 + hydrogen, [H][H] -> C#Cc1ccc2ccc(C=C)cc2n1: -41.7
c1ccc(Cc2ccc3cc[nH]c3c2)cc1 + chlorine, ClCl -> Clc1c[nH]c2cc(Cc3ccccc3)ccc12 + hydrogen chloride, Cl: -27.6
c1ccc(Cc2ccc3cc[nH]c3c2)cc1 + methane, C -> Cc1ccc2cc[nH]c2c1 + toluene, Cc1ccccc1: 2.8
c1ccc(Cc2ccc3cc[nH]c3c2)cc1 + chlorine, ClCl -> ClC(c1ccccc1)c1ccc2cc[nH]c2c1 + hydrogen chloride, Cl: -28.7
c1ccc(Cc2ccc3cc[nH]c3c2)cc1 + nitric acid, O[N+](=O)[O-] -> O=[N+]([O-])c1cc2cc[nH]c2cc1Cc1ccccc1 + water, O: -29.7
C1CCC2CNCCC3CCC32CC1 + hydrogen, [H][H] -> CCC1CCNCC2CCCCCC12: -29.2
C1CCC2CNCCC3CCC32CC1 + hydrogen, [H][H] -> C1CCNCC2CCCCCC2CC1: -22.1
C1CCC2CNCCC3CCC32CC1 + chlorine, ClCl -> ClC12CCNCC3CCCCCC31CC2 + hydrogen chloride, Cl: -33.2
C1CCC2CNCCC3CCC32CC1 + chlorine, ClCl -> ClC1CC23CCCCCC2CNCCC13 + hydrogen chloride, Cl: -31.8